## Bond dissociation enthalpies (calculated, gas phase, 298.15 K, some bonds left out, from a machine-learned potential, ±2 kJ/mol)

### Cc1nc(F)co1

{"bond": "C-H", "radicals_formed": "[CH2]c1nc(F)co1 + [H]", "bond_dissociation_enthalpy_kj_per_mol": 374.4}
{"bond": "C-C", "radicals_formed": "[CH3] + Fc1co[c]n1", "bond_dissociation_enthalpy_kj_per_mol": 480.0}
{"bond": "C-H", "radicals_formed": "Cc1nc(F)[c]o1 + [H]", "bond_dissociation_enthalpy_kj_per_mol": 516.3}
{"bond": "C-F", "radicals_formed": "Cc1n[c]co1 + [F]", "bond_dissociation_enthalpy_kj_per_mol": 541.5}

### C=Cc1ccc2ccc(Cl)cc2n1

{"bond": "C-Cl", "radicals_formed": "C=Cc1ccc2cc[c]cc2n1 + [Cl]", "bond_dissociation_enthalpy_kj_per_mol": 405.0}
{"bond": "C-H", "radicals_formed": "C=[C]c1ccc2ccc(Cl)cc2n1 + [H]", "bond_dissociation_enthalpy_kj_per_mol": 440.6}
{"bond": "C-H", "radicals_formed": "[CH]=Cc1ccc2ccc(Cl)cc2n1 + [H]", "bond_dissociation_enthalpy_kj_per_mol": 463.1}
{"bond": "C-C", "radicals_formed": "[CH]=C + Clc1ccc2cc[c]nc2c1", "bond_dissociation_enthalpy_kj_per_mol": 466.9}
{"bond": "C-H", "radicals_formed": "C=Cc1[c]cc2ccc(Cl)cc2n1 + [H]", "bond_dissociation_enthalpy_kj_per_mol": 469.9}
{"bond": "C-H", "radicals_formed": "C=Cc1c[c]c2ccc(Cl)cc2n1 + [H]", "bond_dissociation_enthalpy_kj_per_mol": 471.0}
{"bond": "C-H", "radicals_formed": "C=Cc1ccc2[c]cc(Cl)cc2n1 + [H]", "bond_dissociation_enthalpy_kj_per_mol": 473.1}
{"bond": "C-H", "radicals_formed": "C=Cc1ccc2c[c]c(Cl)cc2n1 + [H]", "bond_dissociation_enthalpy_kj_per_mol": 480.5}
{"bond": "C-H", "radicals_formed": "C=Cc1ccc2ccc(Cl)[c]c2n1 + [H]", "bond_dissociation_enthalpy_kj_per_mol": 488.0}

### CC(=O)NC1NC1c1ccc(Cl)cc1

{"bond": "C-C", "radicals_formed": "[CH3] + O=[C]NC1NC1c1ccc(Cl)cc1", "bond_dissociation_enthalpy_kj_per_mol": 375.4}
{"bond": "C-N", "radicals_formed": "C[C]=O + [NH]C1NC1c1ccc(Cl)cc1", "bond_dissociation_enthalpy_kj_per_mol": 377.3}
{"bond": "C-Cl", "radicals_formed": "CC(=O)NC1NC1c1cc[c]cc1 + [Cl]", "bond_dissociation_enthalpy_kj_per_mol": 406.7}
{"bond": "C-H", "radicals_formed": "CC(=O)NC1N[C]1c1ccc(Cl)cc1 + [H]", "bond_dissociation_enthalpy_kj_per_mol": 411.0}
{"bond": "N-H", "radicals_formed": "CC(=O)NC1[N]C1c1ccc(Cl)cc1 + [H]", "bond_dissociation_enthalpy_kj_per_mol": 412.4}
{"bond": "C-H", "radicals_formed": "[CH2]C(=O)NC1NC1c1ccc(Cl)cc1 + [H]", "bond_dissociation_enthalpy_kj_per_mol": 412.5}
{"bond": "C-H", "radicals_formed": "CC(=O)N[C]1NC1c1ccc(Cl)cc1 + [H]", "bond_dissociation_enthalpy_kj_per_mol": 430.8}
{"bond": "C-N", "radicals_formed": "CC([NH])=O + Clc1ccc(C2[CH]N2)cc1", "bond_dissociation_enthalpy_kj_per_mol": 435.3}
{"bond": "C-C", "radicals_formed": "CC(=O)NC1[CH]N1 + Clc1cc[c]cc1", "bond_dissociation_enthalpy_kj_per_mol": 464.9}
{"bond": "C-H", "radicals_formed": "CC(=O)NC1NC1c1[c]cc(Cl)cc1 + [H]", "bond_dissociation_enthalpy_kj_per_mol": 476.3}
{"bond": "C-H", "radicals_formed": "CC(=O)NC1NC1c1c[c]c(Cl)cc1 + [H]", "bond_dissociation_enthalpy_kj_per_mol": 478.6}

### O=C(O)CNc1cccc(C2CC2)c1

{"bond": "C-N", "radicals_formed": "[CH2]C(=O)O + [NH]c1cccc(C2CC2)c1", "bond_dissociation_enthalpy_kj_per_mol": 285.1}
{"bond": "C-H", "radicals_formed": "O=C(O)[CH]Nc1cccc(C2CC2)c1 + [H]", "bond_dissociation_enthalpy_kj_per_mol": 326.7}
{"bond": "C-C", "radicals_formed": "O=[C]O + [CH2]Nc1cccc(C2CC2)c1", "bond_dissociation_enthalpy_kj_per_mol": 345.9}
{"bond": "N-H", "radicals_formed": "O=C(O)C[N]c1cccc(C2CC2)c1 + [H]", "bond_dissociation_enthalpy_kj_per_mol": 377.9}
{"bond": "C-H", "radicals_formed": "O=C(O)CNc1cccc([C]2CC2)c1 + [H]", "bond_dissociation_enthalpy_kj_per_mol": 404.5}
{"bond": "C-N", "radicals_formed": "[NH]CC(=O)O + [c]1cccc(C2CC2)c1", "bond_dissociation_enthalpy_kj_per_mol": 417.2}
{"bond": "C-H", "radicals_formed": "O=C(O)CNc1cccc(C2[CH]C2)c1 + [H]", "bond_dissociation_enthalpy_kj_per_mol": 448.6}
{"bond": "C-O", "radicals_formed": "O=[C]CNc1cccc(C2CC2)c1 + [OH]", "bond_dissociation_enthalpy_kj_per_mol": 458.9}
{"bond": "C-C", "radicals_formed": "O=C(O)CNc1c[c]ccc1 + [CH]1CC1", "bond_dissociation_enthalpy_kj_per_mol": 466.1}
{"bond": "C-H", "radicals_formed": "O=C(O)CNc1c[c]cc(C2CC2)c1 + [H]", "bond_dissociation_enthalpy_kj_per_mol": 466.3}
{"bond": "C-H", "radicals_formed": "O=C(O)CNc1cc[c]c(C2CC2)c1 + [H]", "bond_dissociation_enthalpy_kj_per_mol": 469.3}
{"bond": "C-H", "radicals_formed": "O=C(O)CNc1[c]ccc(C2CC2)c1 + [H]", "bond_dissociation_enthalpy_kj_per_mol": 469.5}
{"bond": "C-H", "radicals_formed": "O=C(O)CNc1[c]c(C2CC2)ccc1 + [H]", "bond_dissociation_enthalpy_kj_per_mol": 472.7}

### CCc1cocc1F

{"bond": "C-C", "radicals_formed": "[CH3] + [CH2]c1cocc1F", "bond_dissociation_enthalpy_kj_per_mol": 330.2}
{"bond": "C-H", "radicals_formed": "C[CH]c1cocc1F + [H]", "bond_dissociation_enthalpy_kj_per_mol": 375.7}
{"bond": "C-H", "radicals_formed": "[CH2]Cc1cocc1F + [H]", "bond_dissociation_enthalpy_kj_per_mol": 427.3}
{"bond": "C-C", "radicals_formed": "[CH2]C + Fc1[c]coc1", "bond_dissociation_enthalpy_kj_per_mol": 465.3}
{"bond": "C-H", "radicals_formed": "CCc1[c]occ1F + [H]", "bond_dissociation_enthalpy_kj_per_mol": 501.0}
{"bond": "C-H", "radicals_formed": "CCc1co[c]c1F + [H]", "bond_dissociation_enthalpy_kj_per_mol": 508.3}
{"bond": "C-F", "radicals_formed": "CCc1[c]coc1 + [F]", "bond_dissociation_enthalpy_kj_per_mol": 532.4}

### CC(C)(CN)CBr

{"bond": "C-Br", "radicals_formed": "[CH2]C(C)(C)CN + [Br]", "bond_dissociation_enthalpy_kj_per_mol": 303.7}
{"bond": "C-C", "radicals_formed": "C[C](C)CBr + [CH2]N", "bond_dissociation_enthalpy_kj_per_mol": 318.0}
{"bond": "C-C", "radicals_formed": "[CH3] + C[C](CN)CBr", "bond_dissociation_enthalpy_kj_per_mol": 347.9}
{"bond": "C-N", "radicals_formed": "[CH2]C(C)(C)CBr + [NH2]", "bond_dissociation_enthalpy_kj_per_mol": 362.1}
{"bond": "C-C", "radicals_formed": "C[C](C)CN + [CH2]Br", "bond_dissociation_enthalpy_kj_per_mol": 371.5}
{"bond": "C-H", "radicals_formed": "CC(C)([CH]N)CBr + [H]", "bond_dissociation_enthalpy_kj_per_mol": 390.9}
{"bond": "N-H", "radicals_formed": "CC(C)(C[NH])CBr + [H]", "bond_dissociation_enthalpy_kj_per_mol": 414.3}
{"bond": "C-H", "radicals_formed": "CC(C)([CH]Br)CN + [H]", "bond_dissociation_enthalpy_kj_per_mol": 415.6}
{"bond": "C-H", "radicals_formed": "[CH2]C(C)(CN)CBr + [H]", "bond_dissociation_enthalpy_kj_per_mol": 427.5}

### CCC1CN(C=O)CCO1

{"bond": "C-C", "radicals_formed": "[CH2]C + O=CN1C[CH]OCC1", "bond_dissociation_enthalpy_kj_per_mol": 373.5}
{"bond": "C-C", "radicals_formed": "[CH3] + [CH2]C1CN(C=O)CCO1", "bond_dissociation_enthalpy_kj_per_mol": 380.6}
{"bond": "C-N", "radicals_formed": "CCC1C[N]CCO1 + [CH]=O", "bond_dissociation_enthalpy_kj_per_mol": 392.7}
{"bond": "C-H", "radicals_formed": "CCC1CN(C=O)[CH]CO1 + [H]", "bond_dissociation_enthalpy_kj_per_mol": 394.6}
{"bond": "C-H", "radicals_formed": "CCC1CN([C]=O)CCO1 + [H]", "bond_dissociation_enthalpy_kj_per_mol": 394.7}
{"bond": "C-H", "radicals_formed": "CCC1[CH]N(C=O)CCO1 + [H]", "bond_dissociation_enthalpy_kj_per_mol": 394.8}
{"bond": "C-H", "radicals_formed": "CC[C]1CN(C=O)CCO1 + [H]", "bond_dissociation_enthalpy_kj_per_mol": 403.5}
{"bond": "C-H", "radicals_formed": "CCC1CN(C=O)C[CH]O1 + [H]", "bond_dissociation_enthalpy_kj_per_mol": 407.3}
{"bond": "C-H", "radicals_formed": "[CH2]CC1CN(C=O)CCO1 + [H]", "bond_dissociation_enthalpy_kj_per_mol": 425.6}